Dissociation curves, computed (isolated molecules, molecules kept rigid in the shapes that they have in contact, zero with the same shapes far apart, from a machine-learned potential, ±0.004 eV)

C/[N+]([O-])=C/CO and methanethiol, CS, N···S:

{"distance_angstrom": 3.16, "energy_ev": -0.150}
{"distance_angstrom": 3.36, "energy_ev": -0.246}
{"distance_angstrom": 3.56, "energy_ev": -0.268}
{"distance_angstrom": 3.76, "energy_ev": -0.255}
{"distance_angstrom": 3.96, "energy_ev": -0.227}
{"distance_angstrom": 4.26, "energy_ev": -0.179}
{"distance_angstrom": 4.56, "energy_ev": -0.138}
{"distance_angstrom": 5.06, "energy_ev": -0.088}
{"distance_angstrom": 5.56, "energy_ev": -0.057}
{"distance_angstrom": 6.56, "energy_ev": -0.027}
{"distance_angstrom": 7.56, "energy_ev": -0.015}
{"distance_angstrom": 9.56, "energy_ev": -0.006}

C[C@@H](F)C=O and hydrogen chloride, Cl, O···Cl:

{"distance_angstrom": 2.77, "energy_ev": -0.090}
{"distance_angstrom": 2.97, "energy_ev": -0.231}
{"distance_angstrom": 3.17, "energy_ev": -0.262}
{"distance_angstrom": 3.37, "energy_ev": -0.245}
{"distance_angstrom": 3.57, "energy_ev": -0.211}
{"distance_angstrom": 3.87, "energy_ev": -0.156}
{"distance_angstrom": 4.17, "energy_ev": -0.111}
{"distance_angstrom": 4.67, "energy_ev": -0.061}
{"distance_angstrom": 5.17, "energy_ev": -0.034}
{"distance_angstrom": 6.17, "energy_ev": -0.011}
{"distance_angstrom": 7.17, "energy_ev": -0.004}
{"distance_angstrom": 9.17, "energy_ev": 0.000}

C#C[C@@H](C)C#N and ammonia, N, C···N:

{"distance_angstrom": 2.78, "energy_ev": -0.122}
{"distance_angstrom": 2.98, "energy_ev": -0.198}
{"distance_angstrom": 3.18, "energy_ev": -0.215}
{"distance_angstrom": 3.38, "energy_ev": -0.205}
{"distance_angstrom": 3.58, "energy_ev": -0.184}
{"distance_angstrom": 3.88, "energy_ev": -0.148}
{"distance_angstrom": 4.18, "energy_ev": -0.115}
{"distance_angstrom": 4.68, "energy_ev": -0.076}
{"distance_angstrom": 5.18, "energy_ev": -0.052}
{"distance_angstrom": 6.18, "energy_ev": -0.026}
{"distance_angstrom": 7.18, "energy_ev": -0.015}
{"distance_angstrom": 9.18, "energy_ev": -0.006}

COCCCl and aniline, Nc1ccccc1, Cl···C:

{"distance_angstrom": 3.36, "energy_ev": -0.215}
{"distance_angstrom": 3.56, "energy_ev": -0.287}
{"distance_angstrom": 3.76, "energy_ev": -0.304}
{"distance_angstrom": 3.96, "energy_ev": -0.293}
{"distance_angstrom": 4.16, "energy_ev": -0.268}
{"distance_angstrom": 4.46, "energy_ev": -0.223}
{"distance_angstrom": 4.76, "energy_ev": -0.180}
{"distance_angstrom": 5.26, "energy_ev": -0.123}
{"distance_angstrom": 5.76, "energy_ev": -0.084}
{"distance_angstrom": 6.76, "energy_ev": -0.040}
{"distance_angstrom": 7.76, "energy_ev": -0.021}
{"distance_angstrom": 9.76, "energy_ev": -0.007}

C=CC/C=C/O and hydrogen sulfide, S, H···S:

{"distance_angstrom": 2.08, "energy_ev": -0.074}
{"distance_angstrom": 2.28, "energy_ev": -0.149}
{"distance_angstrom": 2.48, "energy_ev": -0.166}
{"distance_angstrom": 2.68, "energy_ev": -0.157}
{"distance_angstrom": 2.88, "energy_ev": -0.138}
{"distance_angstrom": 3.18, "energy_ev": -0.106}
{"distance_angstrom": 3.48, "energy_ev": -0.079}
{"distance_angstrom": 3.98, "energy_ev": -0.048}
{"distance_angstrom": 4.48, "energy_ev": -0.030}
{"distance_angstrom": 5.48, "energy_ev": -0.013}
{"distance_angstrom": 6.48, "energy_ev": -0.005}
{"distance_angstrom": 8.48, "energy_ev": -0.002}

CC(C)CBr and N-methylacetamide, CNC(C)=O, Br···H:

{"distance_angstrom": 2.58, "energy_ev": -0.133}
{"distance_angstrom": 2.78, "energy_ev": -0.230}
{"distance_angstrom": 2.98, "energy_ev": -0.252}
{"distance_angstrom": 3.18, "energy_ev": -0.239}
{"distance_angstrom": 3.38, "energy_ev": -0.212}
{"distance_angstrom": 3.68, "energy_ev": -0.167}
{"distance_angstrom": 3.98, "energy_ev": -0.128}
{"distance_angstrom": 4.48, "energy_ev": -0.082}
{"distance_angstrom": 4.98, "energy_ev": -0.054}
{"distance_angstrom": 5.98, "energy_ev": -0.026}
{"distance_angstrom": 6.98, "energy_ev": -0.015}
{"distance_angstrom": 8.98, "energy_ev": -0.006}